## Reaction enthalpies from bond strengths, computed (isolated molecules, 298.15 K, bond dissociation enthalpies in kJ/mol, ±2 kJ/mol)

CC(O)(O)C(F)(F)F + hydrogen ([H][H]) -> CC(O)C(F)(F)F + water (O): ΔH -49.9 kJ/mol
  broken: C-O in CC(O)(O)C(F)(F)F 408.9, H-H in hydrogen ([H][H]) 435.4
  formed: C-H in CC(O)C(F)(F)F 397.8, O-H in water (O) 496.4

O=C(NCC1CC1)OCc1ccccc1 + hydrogen bromide (Br) -> bromocyclopropane (BrC1CC1) + CNC(=O)OCc1ccccc1: ΔH 36.8 kJ/mol
  broken: C-C in O=C(NCC1CC1)OCc1ccccc1 389.9, Br-H in hydrogen bromide (Br) 364.7
  formed: C-Br in bromocyclopropane (BrC1CC1) 324.3, C-H in CNC(=O)OCc1ccccc1 393.5